**Reaction enthalpies from bond strengths (computed, gas phase, 298.15 K, bond dissociation enthalpies in kJ/mol, from a machine-learned potential, ±2 kJ/mol)**

N#CC1CCC=CC1Br + Br (hydrogen bromide) → BrC1C=CCCC1Br + C#N (hydrogen cyanide): ΔH 33.9 kJ/mol
  broken: C-C in N#CC1CCC=CC1Br 480.2, Br-H in Br (hydrogen bromide) 364.7
  formed: C-Br in BrC1C=CCCC1Br 282.7, C-H in C#N (hydrogen cyanide) 528.3